Bonds broken and formed (computed, gas phase, 298.15 K, bond dissociation enthalpies in kJ/mol, from a machine-learned potential, ±2 kJ/mol)

FCOCCc1ccccc1 + S (hydrogen sulfide) → FCS + OCCc1ccccc1 ((2-hydroxyethyl)benzene); broken C-O in FCOCCc1ccccc1 393.8, S-H in S (hydrogen sulfide) 380.5; formed C-S in FCS 317.3, O-H in OCCc1ccccc1 ((2-hydroxyethyl)benzene) 443.0; ΔH 774.3 - 760.3 = 14.0 kJ/mol

FCOCS + CCl (chloromethane) → C (methane) + FCOC(S)Cl; broken H-C in FCOCS 400.0, C-Cl in CCl (chloromethane) 349.7; formed H-C in C (methane) 438.0, C-Cl in FCOC(S)Cl 324.9; ΔH 749.7 - 762.9 = -13.2 kJ/mol